**Calculated acidities (gas phase, 298.15 K, machine-learned potential, ±0.5 kcal/mol)**

O=C(Br)C=CCO:

ion formed: atom | deprotonation enthalpy (kcal/mol)
- O=C(Br)C=CC[O-]: O | 355.5

CCOC(=O)CC(=O)O:

- CCOC(=O)[CH-]C(=O)O: C | 335.8
- CCOC(=O)CC(=O)[O-]: O | 337.1